# Bond dissociation enthalpies of Fc1cc(S)on1, computed (gas phase, 298.15 K, some bonds left out, ±1.8 kJ/mol)

bond	radicals formed	bond dissociation enthalpy (kJ/mol)
S-H	Fc1cc([S])on1 + [H]	331.6
C-S	Fc1c[c]on1 + [SH]	391.0